# Reaction thermochemistry, calculated (isolated molecules, 298.15 K, ±0.7 kcal/mol)

reaction: type | heat of reaction (kcal/mol)
CC(C)C(N)C(=O)OCC1CC1 + hydrogen, [H][H] -> CC(C)COC(=O)C(N)C(C)C: opening of the three-membered ring with hydrogen | -37.9
CC(C)C(N)C(=O)OCC1CC1 + chlorine, ClCl -> CC(C)C(N)C(=O)OCC1(Cl)CC1 + hydrogen chloride, Cl: chlorination of a saturated carbon | -28.8
CC(C)C(N)C(=O)OCC1CC1 + hydrogen, [H][H] -> CCCCOC(=O)C(N)C(C)C: opening of the three-membered ring with hydrogen | -36.6
CC(C)C(N)C(=O)OCC1CC1 + water, O -> CC(C)C(N)C(=O)O + hydroxymethylcyclopropane, OCC1CC1: hydrolysis of the C(=O)-O bond | 4.5
CC(C)C(N)C(=O)OCCc1ccccc1 + chlorine, ClCl -> CC(C)C(N)C(=O)OCCc1ccccc1Cl + hydrogen chloride, Cl: chlorination of the aromatic ring | -29.2
CC(C)C(N)C(=O)OCCc1ccccc1 + water, O -> CC(C)C(N)C(=O)O + (2-hydroxyethyl)benzene, OCCc1ccccc1: hydrolysis of the C(=O)-O bond | 4.7
CC(C)C(N)C(=O)OCCc1ccccc1 + methane, C -> isobutane, CC(C)C + NCC(=O)OCCc1ccccc1: exchange of groups with methane | 5.5
CC(C)C(N)C(=O)OCCc1ccccc1 + nitric acid, O[N+](=O)[O-] -> CC(C)C(N)C(=O)OCCc1ccc([N+](=O)[O-])cc1 + water, O: nitration of the aromatic ring with nitric acid | -29.5
CC(C)C(N)C(=O)OCCl + chlorine, ClCl -> CC(C)(Cl)C(N)C(=O)OCCl + hydrogen chloride, Cl: chlorination of a saturated carbon | -32.7
CC(C)C(N)C(=O)OCCl + methane, C -> isobutane, CC(C)C + NCC(=O)OCCl: exchange of groups with methane | 5.9
CC(C)C(N)C(=O)OCCl + chlorine, ClCl -> CC(C)C(N)(Cl)C(=O)OCCl + hydrogen chloride, Cl: chlorination of a saturated carbon | -31.6
CC(C)C(N)C(=O)OCCl + water, O -> CC(C)C(N)C(=O)OCO + hydrogen chloride, Cl: exchange of chlorine for hydroxyl | -3.2
CC(C)C(N)C(=O)OCN + water, O -> CC(C)C(N)C(=O)O + NCO: hydrolysis of the C(=O)-O bond | 5.1
CC(C)C(N)C(=O)OCN + chlorine, ClCl -> CC(C)(Cl)C(N)C(=O)OCN + hydrogen chloride, Cl: chlorination of a saturated carbon | -30.7
CC(C)C(N)C(=O)OCN + chlorine, ClCl -> CC(C)C(N)(Cl)C(=O)OCN + hydrogen chloride, Cl: chlorination of a saturated carbon | -30.1
CC(C)C(N)C(=O)OCN + methane, C -> CC(N)C(=O)OCN + propane, CCC: exchange of groups with methane | 4.8